Electron affinities of radicals (calculated, isolated molecules, 298.15 K, ±0.02 eV)

| radical | anion | electron affinity (eV) |
| --- | --- | --- |
| COC1=CC=N[N]1 | COc1ccn[n-]1 | 2.512 |
| [CH2]C(=O)CC=CC(F)F | [CH2-]C(=O)CC=CC(F)F | 2.271 |
| CC(=O)[CH]C=CC(F)F | CC(=O)[CH-]C=CC(F)F | 2.384 |
| C[N]c1ncsn1 | C[N-]c1ncsn1 | 2.166 |
| CCc1cocc1C[O] | CCc1cocc1C[O-] | 2.167 |